**Computed vibrations (gas phase, harmonic)**

Brc1ccc([C@@H]2CO2)cc1, C8H7BrO

Vibrational wavenumbers, cm⁻¹: 55, 88, 144, 213, 246, 293, 393, 412, 451, 538, 623, 642, 725, 779, 835, 848, 867, 908, 964, 987, 1011, 1031, 1096, 1102, 1120, 1157, 1174, 1194, 1229, 1280, 1310, 1329, 1408, 1449, 1525, 1532, 1622, 1647, 3108, 3138, 3179, 3196, 3207, 3212, 3214
Zero-point energy: 337.9 kJ/mol
Entropy at 298.15 K (vibrations below 60 cm^-1 counted as 60): 396.7 J/(mol K)
Rotational constants (GHz): 4.121, 0.365, 0.343

FCOCC(F)(F)F, C3H4F4O

Vibrational wavenumbers, cm⁻¹: 56, 75, 129, 206, 298, 367, 458, 536, 554, 576, 677, 850, 977, 1014, 1038, 1147, 1204, 1218, 1233, 1314, 1323, 1353, 1436, 1457, 1499, 1545, 3076, 3083, 3149, 3166
Zero-point energy: 209.4 kJ/mol
Entropy at 298.15 K (vibrations below 60 cm^-1 counted as 60): 370.6 J/(mol K)
Rotational constants (GHz): 4.218, 1.108, 1.089

C/N=C(/CSC)SC, C5H11NS2

Vibrational wavenumbers, cm⁻¹: 39, 79, 89, 133, 138, 165, 208, 223, 242, 277, 330, 385, 521, 568, 646, 718, 744, 774, 869, 977, 978, 988, 993, 1058, 1091, 1102, 1187, 1235, 1264, 1354, 1362, 1433, 1456, 1471, 1482, 1485, 1490, 1498, 1509, 1657, 3004, 3050, 3055, 3064, 3074, 3135, 3136, 3143, 3148, 3150, 3157
Zero-point energy: 408.7 kJ/mol
Entropy at 298.15 K (vibrations below 60 cm^-1 counted as 60): 434.3 J/(mol K)
Rotational constants (GHz): 1.704, 1.163, 0.801